Heats of reaction, calculated (gas phase, 298.15 K, ±3 kJ/mol)

| reaction | heat of reaction (kJ/mol) |
| --- | --- |
| O=C(O)C=C=CCc1cccs1 + O[N+](=O)[O-] (nitric acid) → O=C(O)C=C=CCc1cc([N+](=O)[O-])cs1 + O (water) | -120 |
| O=C(O)C=C=CCc1cccs1 + C=CC=C (1,3-butadiene) → O=C(O)C1CC=CCC1=CCc1cccs1 | -210 |
| CS(=O)(=O)C(CO)NC(=O)c1ccccc1 + O (water) → CS(=O)(=O)C(N)CO + O=C(O)c1ccccc1 (benzoic acid) | 25 |
| CS(=O)(=O)C(CO)NC(=O)c1ccccc1 + O[N+](=O)[O-] (nitric acid) → CS(=O)(=O)C(CO)NC(=O)c1cccc([N+](=O)[O-])c1 + O (water) | -120 |
| COc1ccc(COC(=S)CC(N)=O)cc1 + C (methane) → CCC(N)=O + COc1ccc(COC=S)cc1 | 36 |
| COc1ccc(COC(=S)CC(N)=O)cc1 + C (methane) → CC(N)=O (acetamide) + COc1ccc(COC(C)=S)cc1 | 10 |
| CSC=CCN(C)C + O (water) → CSCC(O)CN(C)C | -49 |
| CSC=CCN(C)C + ClCl (chlorine) → CSC=CC(Cl)N(C)C + Cl (hydrogen chloride) | -145 |
| C#CN1CCC(SC)CC1 + ClCl (chlorine) → C#CN1CCC(Cl)(SC)CC1 + Cl (hydrogen chloride) | -134 |
| C#CN1CCC(SC)CC1 + ClCl (chlorine) → C#CN1CCC(SC)C(Cl)C1 + Cl (hydrogen chloride) | -126 |
| CN(C)N1C=CCC1 + O (water) → CN(C)N1CCCC1O | -49 |
| CN(C)N1C=CCC1 + BrBr (bromine) → CN(C)N1CCC(Br)C1Br | -129 |
| CC(=O)Oc1cc(C(C)C)ccn1 + C (methane) → CC (ethane) + CCc1ccnc(OC(C)=O)c1 | 16 |
| CC(=O)Oc1cc(C(C)C)ccn1 + O (water) → CC(=O)O (acetic acid) + CC(C)c1ccnc(O)c1 | -30 |
| C#CCC=NCCC + ClCl (chlorine) → C#CCC=NCC(C)Cl + Cl (hydrogen chloride) | -134 |
| C#CCC=NCCC + [H][H] (hydrogen) → C#CCCNCCC | -89 |
| CC(C)c1csc(C#N)n1 + ClCl (chlorine) → CC(CCl)c1csc(C#N)n1 + Cl (hydrogen chloride) | -120 |
| CC(C)c1csc(C#N)n1 + C (methane) → CC (ethane) + CCc1csc(C#N)n1 | 18 |
| FC(F)(F)c1cncc(S)c1 + C (methane) → Cc1cncc(S)c1 + FC(F)F (fluoroform) | 13 |
| FC(F)(F)c1cncc(S)c1 + O[N+](=O)[O-] (nitric acid) → O=[N+]([O-])c1c(S)cncc1C(F)(F)F + O (water) | -82 |